Conformers of O=C(Nc1cnco1)c1cccnc1 (computed, gas phase, atoms numbered as in the SMILES, hydrogens last, ±0.4 kJ/mol)

conformer,shape,energy above the lowest (kJ/mol)
1,O1-C2-N3-C4 0°; C2-N3-C4-C5 2°; O1-C2-C9-C10 19°,0.0
2,O1-C2-N3-C4 0°; C2-N3-C4-C5 4°; O1-C2-C9-C10 -153°,3.7
3,O1-C2-N3-C4 -4°; C2-N3-C4-C5 97°; O1-C2-C9-C10 20°,9.4
4,O1-C2-N3-C4 158°; C2-N3-C4-C5 -60°; O1-C2-C9-C10 -31°,11.7
5,O1-C2-N3-C4 160°; C2-N3-C4-C5 -60°; O1-C2-C9-C10 142°,12.9